Calculated bonds broken and formed (isolated molecules, 298.15 K, bond dissociation enthalpies in kcal/mol, machine-learned potential, ±0.5 kcal/mol):

CC(C)N1C=CC=CC1 + Br -> CBr + CCN1C=CC=CC1
Broken: C-C in CC(C)N1C=CC=CC1 78.3, Br-H in Br 87.2
Formed: C-Br in CBr 70.2, C-H in CCN1C=CC=CC1 88.5
ΔH = 165.5 - 158.7 = 6.8 kcal/mol

CCN1C=CC=CC1 + OO -> O + OCCN1C=CC=CC1
Broken: H-C in CCN1C=CC=CC1 101.3, O-O in OO 50.1
Formed: H-O in O 118.6, C-O in OCCN1C=CC=CC1 95.7
ΔH = 151.4 - 214.3 = -62.9 kcal/mol

CN1C=CC=CC1 + Br -> CBr + C1=CCNC=C1
Broken: C-N in CN1C=CC=CC1 60.7, Br-H in Br 87.2
Formed: C-Br in CBr 70.2, N-H in C1=CCNC=C1 76.1
ΔH = 147.9 - 146.3 = 1.6 kcal/mol